Conformers, computed (isolated molecules, atoms numbered as in the SMILES, hydrogens last, from a machine-learned potential, ±0.1 kcal/mol)

**CN(C)[C@H]1C(=O)N[C@H]1CCl**

| conformer | shape | energy above the lowest (kcal/mol) |
| --- | --- | --- |
| 1 | C1-N2-C4-C5 58°; N7-C8-C9-Cl10 -66° | 0.00 |
| 2 | C1-N2-C4-C5 174°; N7-C8-C9-Cl10 -165° | 1.38 |
| 3 | C1-N2-C4-C5 179°; N7-C8-C9-Cl10 -71° | 2.98 |
| 4 | C1-N2-C4-C5 176°; N7-C8-C9-Cl10 37° | 3.76 |

**CN(C)[C@H]1C(=O)N[C@@H]1CCl**

| conformer | shape | energy above the lowest (kcal/mol) |
| --- | --- | --- |
| 1 | C1-N2-C4-C5 69°; N7-C8-C9-Cl10 68° | 0.00 |
| 2 | C1-N2-C4-C5 -169°; N7-C8-C9-Cl10 -176° | 0.52 |
| 3 | C1-N2-C4-C5 -46°; N7-C8-C9-Cl10 68° | 0.87 |

**CN(C)c1cccc(OCC(C)(C)C)c1**

| conformer | shape | energy above the lowest (kcal/mol) |
| --- | --- | --- |
| 1 | C1-N2-C4-C5 -165°; C7-C8-O9-C10 2°; C8-O9-C10-C11 179°; O9-C10-C11-C12 -180° | 0.00 |
| 2 | C1-N2-C4-C5 160°; C7-C8-O9-C10 177°; C8-O9-C10-C11 -178°; O9-C10-C11-C12 60° | 0.27 |

**CN(C)c1ccnc(S(C)(=O)=O)n1**

| conformer | shape | energy above the lowest (kcal/mol) |
| --- | --- | --- |
| 1 | C1-N2-C4-C5 -6°; N7-C8-S9-C10 0° | 0.00 |
| 2 | C1-N2-C4-C5 -9°; N7-C8-S9-C10 -177° | 1.74 |

**CC(=O)N(C)Cc1ccco1**

| conformer | shape | energy above the lowest (kcal/mol) |
| --- | --- | --- |
| 1 | C1-C2-N4-C5 16°; C2-N4-C6-C7 -84°; N4-C6-C7-C8 89° | 0.00 |
| 2 | C1-C2-N4-C5 -176°; C2-N4-C6-C7 -84°; N4-C6-C7-C8 10° | 0.35 |
| 3 | C1-C2-N4-C5 -177°; C2-N4-C6-C7 -83°; N4-C6-C7-C8 114° | 0.98 |

**FC(F)[C@H]1CC[C@H]2NCCC[C@@H]21**

| conformer | shape | energy above the lowest (kcal/mol) |
| --- | --- | --- |
| 1 | F1-C2-C4-C5 179°; C6 on C7 equatorial; C4 on C12 equatorial | 0.00 |
| 2 | F1-C2-C4-C5 62°; C6 on C7 equatorial; C4 on C12 equatorial | 0.91 |
| 3 | F1-C2-C4-C5 -177° | 6.24 |